**Reaction energies, calculated (isolated molecules, 298.15 K, from a machine-learned potential, ±0.03 eV)**

| reaction | type | heat of reaction (eV) | Gibbs energy of reaction (eV) |
| --- | --- | --- | --- |
| C=CCNC(=O)C(N)O + Br -> CC(Br)CNC(=O)C(N)O | addition of hydrogen bromide to the C=C bond | -0.929 | -0.436 |
| C=CCNC(=O)C(N)O + O -> C=CCN + NC(O)C(=O)O | hydrolysis of the C(=O)-N bond | 0.443 | 0.407 |